Computed isomers (isolated molecules, 298.15 K):

C6H8O2 (±0.008 eV)

isomer	relative enthalpy (eV)
CO/C=C/C=C/C=O	0.000
CO/C=C\C=C\C=O	0.072
CO/C=C/C=C\C=O	0.082
CO/C=C\C=C/C=O	0.190

C10H22Si (±0.009 eV)

isomer	relative enthalpy (eV)
C[C@@H]1CCC[C@H]([Si](C)(C)C)C1	0.000
C[C@@H]1CCC[C@@H]([Si](C)(C)C)C1	0.107

C12H9BrO (±0.01 eV)

isomer	relative enthalpy (eV)
Br/C=C/c1cccc(-c2ccco2)c1	0.000
Br/C=C\c1cccc(-c2ccco2)c1	0.046

C8H11ClO2 (±0.009 eV)

isomer	relative enthalpy (eV)
C=C[C@@H](CCl)O/C=C/C(C)=O	0.000
C=C[C@@H](CCl)O/C=C\C(C)=O	0.071

C13H15F (±0.01 eV)

isomer	relative enthalpy (eV)
C=C[C@@H](F)C[C@@H](C=C)c1ccccc1	0.000
C=C[C@@H](F)C[C@H](C=C)c1ccccc1	0.003

C8H14N2O2S (±0.01 eV)

isomer	relative enthalpy (eV)
CS(=O)(=O)[C@@H]1CCC[C@@H](C=[N+]=[N-])C1	0.000
CS(=O)(=O)[C@@H]1CCC[C@H](C=[N+]=[N-])C1	0.025

C16H21NO5 (±0.014 eV)

isomer	relative enthalpy (eV)
CCO[C@@]1(C(=O)CC(=O)c2ccoc2)CCCN[C@@H](C=O)C1	0.000
CCO[C@@]1(C(=O)CC(=O)c2ccoc2)CCCN[C@H](C=O)C1	0.084

C12H16N4O2 (±0.03 eV)

isomer	relative enthalpy (eV)
CC(=O)N[C@@H]1CC[C@H]1NC(=O)Nc1ccccn1	0.000
Cc1ncoc1NC(=O)NC1(C#N)CCCCC1	0.520
CNC1(/N=N/c2ccc(N(C)C(=O)O)cc2)CC1	2.505
O=C(N[C@@H]1CC[C@H]1CO)[C@@H]1CCc2nnncc21	2.978
c1cnc(O[C@@H]2C[C@@H]3[C@@H]4CNCC[C@@H]4[C@@H]3O2)nn1	3.443
C#Cc1ccn([C@@H](C(=O)NN)C(C)C)c1/C=N/O	4.455